Calculated heats of reaction (gas phase, 298.15 K, from a machine-learned potential, ±3 kJ/mol)

reaction	reaction enthalpy (kJ/mol)
NCC1CC(C2(Cl)CC2)C(=O)O1 + Cl (hydrogen chloride) -> NCC1CC(C2CC2)C(=O)O1 + ClCl (chlorine)	124
CC(=O)Cc1cc([N+](=O)[O-])c[nH]1 + O (water) -> CC(=O)Cc1ccc[nH]1 + O[N+](=O)[O-] (nitric acid)	134
CC(C)c1nc(Br)co1 -> Brc1coc(C2CC2)n1 + [H][H] (hydrogen)	152
O=[N+]([O-])Oc1nccc(Cl)c1C(F)(F)F + Cl (hydrogen chloride) -> O=[N+]([O-])Oc1ncccc1C(F)(F)F + ClCl (chlorine)	94
NCC1CC=CCC1c1cccc(S)c1 -> NCC=Cc1cccc(S)c1 + C=CC=C (1,3-butadiene)	159
CC(C)C(C)(CCl)CBr + Cl (hydrogen chloride) -> CC(C)C(C)(C)CBr + ClCl (chlorine)	119
C#CC (propyne) + CC1CO1 (methyloxirane) -> C#CCC1CO1 (propargyloxirane) + C (methane)	-4
NC(O)C(=O)NC(Cl)C1CO1 + Cl (hydrogen chloride) -> NC(O)C(=O)NCC1CO1 + ClCl (chlorine)	126
CC1CCCC(F)N1 + CC=O (acetaldehyde) -> CC(=O)C1CCCC(F)N1 + C (methane)	-33
C=CCCC(C(=O)OC)c1ccc(Cl)cc1 + O (water) -> C=CCCC(C(=O)O)c1ccc(Cl)cc1 + CO (methanol)	21
CC(C)(Cl)c1cc(CO)[nH]n1 + Cl (hydrogen chloride) -> CC(C)c1cc(CO)[nH]n1 + ClCl (chlorine)	134
O=[N+]([O-])c1cc(Cl)c(C(F)(F)F)cn1 + O (water) -> FC(F)(F)c1cnccc1Cl + O[N+](=O)[O-] (nitric acid)	107